# Computed tautomeric equilibria (gas phase, 298.15 K, ±0.03 eV)

tautomer A                   tautomer B                   ΔH (A to B) (eV)  ΔG (A to B) (eV)  B at equilibrium (%)
O=C(O)CC(=O)C(=O)C(=O)O      O=C(O)C(=O)C(=O)C=C(O)O      0.231             0.275             <1
O=C(O)CC(=O)C(=O)C(=O)O      O=C(O)C=C(O)C(=O)C(=O)O      -0.060            -0.051            88
O=C(NCCO)OCc1ccccc1          OCCN=C(O)OCc1ccccc1          0.808             0.808             <1
CC(C)(C)c1cccc(C(=O)CC=O)c1  CC(C)(C)c1cccc(C(=O)C=CO)c1  -0.175            -0.133            >99
CC(C)(C)c1cccc(C(=O)CC=O)c1  CC(C)(C)c1cccc(C(O)=CC=O)c1  -0.155            -0.106            98
O=C(CB(O)O)N=CC(F)F          OB(O)C=C(O)N=CC(F)F          0.422             0.441             <1
NC(=O)c1cnc(C(F)(F)F)cn1     N=C(O)c1cnc(C(F)(F)F)cn1     0.524             0.548             <1
CC(=O)NC1C=C(c2ccc(F)cc2)C1  C=C(O)NC1C=C(c2ccc(F)cc2)C1  1.022             1.062             <1
CC(=O)NC1C=C(c2ccc(F)cc2)C1  CC(O)=NC1C=C(c2ccc(F)cc2)C1  0.570             0.583             <1